**Isomers, calculated (isolated molecules, 298.15 K, ±0.2 kcal/mol)**

C7H12OS:

{"isomer": "C[S@](=O)[C@H]1CC=CCC1", "delta_h_relative_to_the_lowest_isomer_listed_kcal_per_mol": 0.1}
{"isomer": "C[S@](=O)[C@@H]1CC=CCC1", "delta_h_relative_to_the_lowest_isomer_listed_kcal_per_mol": 0.0}

C9H8ClNO3:

{"isomer": "O=[N+]([O-])c1ccc([C@H]2O[C@H]2CCl)cc1", "delta_h_relative_to_the_lowest_isomer_listed_kcal_per_mol": 0.5}
{"isomer": "O=[N+]([O-])c1ccc([C@H]2O[C@@H]2CCl)cc1", "delta_h_relative_to_the_lowest_isomer_listed_kcal_per_mol": 0.0}

C13H24F2N2O2:

{"isomer": "FC(F)[C@H](N[C@@H]1CCCNCC1)[C@H]1CCOCOC1", "delta_h_relative_to_the_lowest_isomer_listed_kcal_per_mol": 1.7}
{"isomer": "FC(F)[C@H](N[C@@H]1CCCNCC1)[C@@H]1CCOCOC1", "delta_h_relative_to_the_lowest_isomer_listed_kcal_per_mol": 0.6}
{"isomer": "FC(F)[C@H](N[C@H]1CCCNCC1)[C@@H]1CCOCOC1", "delta_h_relative_to_the_lowest_isomer_listed_kcal_per_mol": 0.5}
{"isomer": "FC(F)[C@H](N[C@H]1CCCNCC1)[C@H]1CCOCOC1", "delta_h_relative_to_the_lowest_isomer_listed_kcal_per_mol": 0.0}